**Enthalpies of isomers (calculated, gas phase, 298.15 K)**

**C4H7ClOS (±0.7 kJ/mol)**

isomer,enthalpy above the lowest of these (kJ/mol)
S/C=C/OCCCl,3
S/C=C\OCCCl,0

**C18H20F3NO2 (±1.4 kJ/mol)**

isomer,enthalpy above the lowest of these (kJ/mol)
C[C@](c1ccc(CO)cc1)([C@@H]1CCCc2coc(N)c21)C(F)(F)F,3
C[C@](c1ccc(CO)cc1)([C@H]1CCCc2coc(N)c21)C(F)(F)F,0

**C8H11NO (±1.9 kJ/mol)**

isomer,enthalpy above the lowest of these (kJ/mol)
C#CC/C(=N\CC=C)OC,284
COc1ccccc1CN,34
CCc1ccnc(OC)c1,0